Calculated enthalpies of isomers (gas phase, 298.15 K)

C6H11NO2 (±0.19 kcal/mol):

| isomer | enthalpy above the lowest of these (kcal/mol) |
| --- | --- |
| CC/C(O)=C/C(=O)CN | 0.0 |
| CC/C(O)=C\C(=O)CN | 9.6 |

C7H12F2OS (±0.2 kcal/mol):

| isomer | enthalpy above the lowest of these (kcal/mol) |
| --- | --- |
| C[S@](=O)[C@@H]1CC[C@H](C(F)F)C1 | 0.0 |
| C[S@](=O)[C@@H]1CC[C@@H](C(F)F)C1 | 0.8 |
| C[S@](=O)[C@H]1CC[C@H](C(F)F)C1 | 0.9 |
| C[S@](=O)[C@H]1CC[C@@H](C(F)F)C1 | 0.9 |

C7H10O3 (±0.2 kcal/mol):

| isomer | enthalpy above the lowest of these (kcal/mol) |
| --- | --- |
| C=C/C=C/[C@H](O)CC(=O)O | 0.0 |
| C=C/C=C\[C@H](O)CC(=O)O | 1.6 |

C6H14O2SSi (±0.2 kcal/mol):

| isomer | enthalpy above the lowest of these (kcal/mol) |
| --- | --- |
| C[S@](=O)/C=C/O[Si](C)(C)C | 0.0 |
| C[S@](=O)/C=C\O[Si](C)(C)C | 1.8 |

C10H8F3NO (±0.2 kcal/mol):

| isomer | enthalpy above the lowest of these (kcal/mol) |
| --- | --- |
| O=C(/C=C/C(F)(F)F)Cc1ccncc1 | 0.0 |
| O=C(/C=C\C(F)(F)F)Cc1ccncc1 | 4.5 |

C10H18O2 (±0.5 kcal/mol):

| isomer | enthalpy above the lowest of these (kcal/mol) |
| --- | --- |
| COC(=O)[C@H]1CCC[C@@H](C)[C@@H]1C | 0.0 |
| CC(=O)O[C@H]1CC[C@H](C(C)C)C1 | 0.8 |
| CC[C@H]1CCC[C@@H](C(=O)OC)C1 | 1.8 |
| CC(C)(C)[C@H]1CCC(=O)[C@@H](O)C1 | 7.5 |
| CC(C)/C=C/C(=O)OCC(C)C | 14.8 |
| CC(=O)[C@H]1CO[C@H](C(C)(C)C)C1 | 17.5 |
| C=C(C)[C@H](O)C(=O)CC(C)(C)C | 23.2 |
| CCO[C@]12CCC[C@H]1CCOC2 | 28.9 |
| CC(C)(C)[C@]12O[C@H]1CCC[C@H]2O | 29.2 |
| CC(C)[C@H]1C[C@H](O)O[C@H]2CC[C@H]21 | 30.6 |
| C=CO[C@H](/C=C/C(C)C)CCO | 51.4 |
| CO[C@](O)(CC1CCC1)C1CC1 | 58.3 |

C2H3FO (±0.2 kcal/mol):

| isomer | enthalpy above the lowest of these (kcal/mol) |
| --- | --- |
| CC(=O)F | 0.0 |
| O=CCF | 25.5 |
| O/C=C\F | 32.0 |
| F[C@H]1CO1 | 41.4 |

C8H9NO2S (±0.2 kcal/mol):

| isomer | enthalpy above the lowest of these (kcal/mol) |
| --- | --- |
| COCC(=O)/N=C/c1cccs1 | 0.0 |
| COCC(=O)/N=C\c1cccs1 | 3.6 |